Molecules relaxed and distorted, computed positions (bohr). Atoms in the order of the SMILES, hydrogens last

CP(C)[C@H](CO)CCN:

0.0147 hartree higher:
atom x y z
C1 4.420 0.899 3.232
P2 2.374 2.660 1.029
C3 0.104 3.891 3.338
C4 0.542 -0.022 -0.262
C5 2.183 -1.564 -2.068
O6 1.418 -4.113 -2.250
C7 -1.928 0.924 -1.408
C8 -3.341 -0.927 -3.094
N9 -3.873 -3.294 -1.705
H10 5.495 2.326 4.365
H11 5.798 -0.244 2.323
H12 3.316 -0.286 4.526
H13 1.154 5.232 4.563
H14 -0.731 2.427 4.439
H15 -1.418 4.995 2.343
H16 0.036 -1.322 1.405
H17 4.108 -1.552 -1.454
H18 2.115 -0.718 -3.934
H19 -0.219 -4.290 -1.899
H20 -1.438 2.618 -2.611
H21 -3.275 1.549 0.034
H22 -5.065 -0.045 -3.723
H23 -2.221 -1.504 -4.713
H24 -4.912 -4.481 -2.707
H25 -4.841 -2.839 -0.087

Relaxed:
atom x y z
C1 4.436 0.933 3.280
P2 2.392 2.623 1.039
C3 0.124 3.913 3.334
C4 0.534 -0.080 -0.204
C5 2.167 -1.573 -2.065
O6 1.458 -4.143 -2.266
C7 -1.921 0.903 -1.400
C8 -3.338 -0.975 -3.058
N9 -3.839 -3.330 -1.685
H10 5.472 2.307 4.408
H11 5.811 -0.219 2.273
H12 3.343 -0.281 4.542
H13 1.122 5.225 4.570
H14 -0.723 2.428 4.491
H15 -1.364 4.962 2.380
H16 0.096 -1.330 1.385
H17 4.141 -1.559 -1.470
H18 2.097 -0.640 -3.916
H19 -0.334 -4.264 -1.893
H20 -1.492 2.557 -2.565
H21 -3.192 1.555 0.092
H22 -5.061 -0.069 -3.754
H23 -2.195 -1.458 -4.703
H24 -4.916 -4.505 -2.739
H25 -4.815 -2.975 -0.079

CC(=O)[C@H](CN)CC(C)(C)C:

Relaxed:
atom x y z
C1 -4.099 -3.626 -1.751
C2 -2.320 -1.466 -2.270
O3 -1.346 -1.180 -4.328
C4 -1.949 0.431 -0.157
C5 -3.949 2.535 -0.575
N6 -3.625 4.104 -2.803
C7 0.715 1.530 -0.076
C8 2.734 -0.072 1.260
C9 2.171 -0.281 4.085
C10 5.273 1.265 0.921
C11 2.909 -2.714 0.114
H12 -5.867 -2.919 -0.958
H13 -3.263 -4.873 -0.337
H14 -4.465 -4.680 -3.472
H15 -2.424 -0.484 1.631
H16 -3.927 3.759 1.083
H17 -5.825 1.680 -0.654
H18 -3.436 3.011 -4.364
H19 -2.012 5.119 -2.667
H20 1.320 1.882 -2.016
H21 0.637 3.366 0.878
H22 2.053 1.587 4.951
H23 3.669 -1.328 5.037
H24 0.399 -1.269 4.445
H25 5.208 3.174 1.698
H26 5.767 1.400 -1.076
H27 6.774 0.233 1.884
H28 3.219 -2.626 -1.920
H29 1.191 -3.803 0.457
H30 4.471 -3.755 0.968

0.2128 hartree higher:
atom x y z
C1 -4.004 -3.729 -1.838
C2 -2.334 -1.489 -2.437
O3 -1.297 -1.253 -4.517
C4 -2.197 0.067 0.025
C5 -4.110 2.447 -0.667
N6 -3.382 4.095 -2.879
C7 0.538 1.284 -0.013
C8 2.827 -0.184 1.077
C9 2.186 -0.130 3.908
C10 5.182 1.164 1.085
C11 3.017 -2.878 0.032
H12 -5.968 -2.785 -1.047
H13 -3.269 -4.778 -0.416
H14 -4.756 -4.700 -3.343
H15 -2.331 -0.379 1.616
H16 -3.810 3.652 1.154
H17 -5.668 1.527 -0.792
H18 -3.537 3.035 -4.500
H19 -2.005 5.264 -2.572
H20 1.194 1.988 -2.056
H21 0.667 3.484 0.723
H22 2.109 1.723 5.002
H23 3.628 -1.383 4.968
H24 0.546 -1.376 4.451
H25 5.211 3.100 1.591
H26 5.703 1.368 -1.043
H27 6.691 0.261 1.882
H28 3.318 -2.691 -1.939
H29 1.541 -3.848 0.542
H30 4.266 -3.837 1.104

C#CCCSC(=O)Cc1ccncc1:

0.1856 hartree higher:
atom x y z
C1 -4.434 -3.991 -7.964
C2 -3.903 -3.024 -6.200
C3 -3.084 -1.970 -3.964
C4 -3.412 -3.812 -1.501
S5 -2.732 -2.611 1.258
C6 0.721 -2.588 1.189
O7 1.696 -3.400 -0.487
C8 1.685 -1.121 3.530
C9 2.360 1.497 3.014
C10 4.226 2.214 1.419
C11 4.556 4.929 0.876
N12 3.078 6.648 2.112
C13 1.401 5.952 3.460
C14 0.990 3.504 4.168
H15 -4.930 -4.532 -10.033
H16 -1.539 -1.247 -3.836
H17 -4.523 -0.358 -3.282
H18 -2.013 -5.285 -1.946
H19 -5.406 -4.839 -1.710
H20 0.628 -1.301 5.229
H21 3.547 -2.093 3.913
H22 5.459 0.913 0.462
H23 6.277 5.342 -0.454
H24 0.328 7.497 4.468
H25 -0.863 3.352 5.571

Relaxed:
atom x y z
C1 -4.462 -3.816 -8.131
C2 -3.906 -2.876 -6.133
C3 -3.254 -1.822 -3.666
C4 -3.420 -3.847 -1.614
S5 -2.749 -2.607 1.488
C6 0.582 -2.428 1.288
O7 1.779 -3.136 -0.519
C8 1.785 -1.210 3.588
C9 2.312 1.536 3.047
C10 4.213 2.246 1.373
C11 4.594 4.798 0.899
N12 3.235 6.648 1.952
C13 1.413 5.945 3.546
C14 0.877 3.443 4.145
H15 -4.939 -4.619 -9.907
H16 -1.340 -1.066 -3.719
H17 -4.528 -0.268 -3.216
H18 -2.083 -5.365 -1.983
H19 -5.314 -4.636 -1.509
H20 0.547 -1.393 5.222
H21 3.542 -2.221 3.953
H22 5.366 0.837 0.446
H23 6.066 5.392 -0.392
H24 0.320 7.457 4.387
H25 -0.633 3.000 5.449

CC#C[C@H]1N[C@@H]1C1CC1:

Relaxed:
atom x y z
C1 -8.228 0.766 -0.790
C2 -5.479 0.605 -0.957
C3 -3.208 0.461 -1.100
C4 -0.492 0.343 -1.237
N5 1.018 2.255 0.143
C6 0.998 -0.368 1.035
C7 3.425 -1.775 0.820
C8 5.791 -0.597 1.863
C9 5.438 -0.840 -0.944
H10 -8.915 -0.173 0.906
H11 -9.104 -0.132 -2.421
H12 -8.842 2.728 -0.734
H13 0.300 -0.135 -3.059
H14 -0.180 3.297 1.214
H15 -0.105 -0.754 2.718
H16 3.248 -3.800 1.017
H17 5.606 1.278 2.645
H18 7.149 -1.810 2.782
H19 6.546 -2.232 -1.939
H20 5.038 0.884 -1.962

0.0118 hartree higher:
atom x y z
C1 -8.223 0.756 -0.839
C2 -5.479 0.630 -0.938
C3 -3.215 0.449 -1.095
C4 -0.485 0.314 -1.216
N5 1.031 2.237 0.112
C6 1.062 -0.368 0.947
C7 3.433 -1.746 0.818
C8 5.749 -0.541 1.916
C9 5.376 -0.834 -0.964
H10 -8.926 -0.120 0.916
H11 -9.123 -0.073 -2.426
H12 -8.790 2.689 -0.733
H13 0.365 -0.192 -3.082
H14 -0.226 3.256 1.250
H15 -0.138 -0.776 2.765
H16 3.261 -3.798 1.020
H17 5.534 1.338 2.622
H18 7.183 -1.751 2.775
H19 6.594 -2.210 -1.928
H20 5.019 0.874 -1.971

C=CCCO[SiH2][Si](C)(C)C:

0.0369 hartree higher:
atom x y z
C1 -0.864 1.498 8.630
C2 -0.137 0.480 6.446
C3 2.558 0.237 5.625
C4 2.673 1.652 3.265
O5 1.604 0.521 1.211
Si6 1.633 1.689 -1.679
Si7 -1.063 -0.830 -4.090
C8 -4.313 -0.718 -2.696
C9 -1.132 0.372 -7.418
C10 0.143 -4.156 -4.030
H11 -2.837 1.654 9.129
H12 0.504 2.195 9.982
H13 -1.547 -0.198 5.125
H14 3.809 0.982 7.087
H15 3.036 -1.750 5.337
H16 5.080 1.497 2.688
H17 2.583 3.626 3.370
H18 4.269 1.690 -2.659
H19 0.850 4.387 -1.606
H20 -5.606 -1.910 -3.774
H21 -4.300 -1.390 -0.748
H22 -5.064 1.201 -2.698
H23 -1.830 2.308 -7.505
H24 0.748 0.337 -8.266
H25 -2.369 -0.799 -8.580
H26 2.041 -4.280 -4.823
H27 -1.086 -5.397 -5.126
H28 0.216 -4.873 -2.099

Relaxed:
atom x y z
C1 -0.864 1.498 8.630
C2 -0.137 0.480 6.446
C3 2.558 0.237 5.625
C4 3.073 1.626 3.168
O5 1.604 0.521 1.211
Si6 1.633 1.689 -1.679
Si7 -1.063 -0.830 -4.090
C8 -4.313 -0.718 -2.696
C9 -1.132 0.372 -7.418
C10 0.143 -4.156 -4.030
H11 -2.837 1.654 9.129
H12 0.504 2.195 9.982
H13 -1.547 -0.198 5.125
H14 3.809 0.982 7.087
H15 3.036 -1.750 5.337
H16 5.080 1.497 2.688
H17 2.583 3.626 3.370
H18 4.269 1.690 -2.659
H19 0.850 4.387 -1.606
H20 -5.606 -1.910 -3.774
H21 -4.300 -1.390 -0.748
H22 -5.064 1.201 -2.698
H23 -1.830 2.308 -7.505
H24 0.748 0.337 -8.266
H25 -2.369 -0.799 -8.580
H26 2.041 -4.280 -4.823
H27 -1.086 -5.397 -5.126
H28 0.216 -4.873 -2.099